**Computed conformers of CC/C(O)=C/F (isolated molecules, atoms numbered as in the SMILES, hydrogens last, ±0.004 eV)**

| conformer | shape | relative energy (eV) |
| --- | --- | --- |
| 1 | C1-C2-C3-O4 62°; C2-C3-O4-H12 -179° | 0.000 |
| 2 | C1-C2-C3-O4 179°; C2-C3-O4-H12 180° | 0.015 |
| 3 | C1-C2-C3-O4 63°; C2-C3-O4-H12 2° | 0.187 |